## Acidities of NC(=O)CC(=NO)c1ccc(Cl)cc1, computed (gas phase, 298.15 K, machine-learned potential, ±0.03 eV)

ion formed	atom	deprotonation enthalpy (eV)
NC(=O)CC(=N[O-])c1ccc(Cl)cc1	O	14.559
NC(=O)[CH-]C(=NO)c1ccc(Cl)cc1	C	15.221
[NH-]C(=O)CC(=NO)c1ccc(Cl)cc1	N	15.365